Bonds broken and formed, computed (isolated molecules, 298.15 K, bond dissociation enthalpies in kcal/mol, machine-learned potential, ±0.5 kcal/mol)

C#CCC=CC(F)(F)F + F -> FCC=CC(F)(F)F + C#C: ΔH 16.4 kcal/mol
  broken: C-C in C#CCC=CC(F)(F)F 110.8, F-H in F 136.3
  formed: C-F in FCC=CC(F)(F)F 97.5, C-H in C#C 133.2

C#CCC=CCC(=C)C + BrBr -> C=C(C)CBr + C#CCC=CBr: ΔH -4.3 kcal/mol
  broken: C-C in C#CCC=CCC(=C)C 88.8, Br-Br in BrBr 46.0
  formed: C-Br in C=C(C)CBr 58.1, C-Br in C#CCC=CBr 81.0

C#CCC=CCC1CC1 + Br -> C#CCC=CBr + CC1CC1: ΔH 6.7 kcal/mol
  broken: C-C in C#CCC=CCC1CC1 99.0, Br-H in Br 87.2
  formed: C-Br in C#CCC=CBr 81.0, C-H in CC1CC1 98.5

C#CCC=CCC=C + O -> C=CCC=CCO + C#C: ΔH 16.1 kcal/mol
  broken: C-C in C#CCC=CCC=C 110.1, O-H in O 118.6
  formed: C-O in C=CCC=CCO 79.4, C-H in C#C 133.2